Distorted molecules, calculated positions (Å) and forces (kJ/mol/Å, ±0.9). Atoms in the order of the SMILES, hydrogens last

CC#Cc1cc[nH]c(=O)c1:

Energy above the relaxed shape: 350.6 kJ/mol

atom x y z Fx Fy Fz
C1 1.753 3.340 0.899 9.0 -16.7 11.8
C2 1.104 2.079 0.563 63.0 91.3 37.6
C3 0.570 1.030 0.292 245.9 561.1 107.7
C4 -0.201 0.154 -0.212 317.8 -1156.3 497.0
C5 -1.163 -0.181 -0.984 -421.7 252.3 -415.9
C6 -1.770 -1.350 -1.288 5.5 -147.3 33.3
N7 -1.364 -2.517 -0.711 -30.3 70.6 -39.3
C8 -0.329 -2.634 0.214 56.4 105.7 28.6
O9 -0.039 -3.724 0.681 0.1 -44.2 8.4
C10 0.315 -1.376 0.530 -143.5 260.7 -175.4
H11 1.267 4.170 0.392 -3.1 -3.2 -1.7
H12 1.708 3.518 1.972 2.2 2.0 1.6
H13 2.800 3.323 0.601 3.0 1.0 1.1
H14 -1.481 0.742 -1.438 -115.6 -8.2 -98.6
H15 -2.589 -1.426 -1.985 6.6 10.7 3.6
H16 -1.822 -3.384 -0.940 -4.1 -5.2 -2.9
H17 1.124 -1.411 1.241 9.0 25.6 3.1

C[C@H](CCl)OC(=O)CS:

Energy above the relaxed shape: 607.7 kJ/mol

atom x y z Fx Fy Fz
C1 -1.323 -0.477 1.748 -819.9 -626.8 -501.3
C2 -0.662 -0.793 0.500 128.6 -496.9 -409.5
C3 0.666 -2.181 0.634 -458.4 169.2 184.2
Cl4 1.653 -1.606 2.026 -7.3 -69.6 -110.9
O5 0.005 0.350 -0.206 -627.6 8.5 1979.4
C6 0.378 0.441 -1.259 427.2 329.3 -1048.6
O7 0.258 -0.444 -1.985 20.0 -540.9 -657.4
C8 0.939 1.756 -1.653 72.2 199.2 -253.7
S9 -0.303 3.108 -1.707 -44.4 -32.9 197.4
H10 -0.826 -0.042 2.354 634.9 458.1 777.3
H11 -2.122 0.202 1.524 -72.0 36.9 -22.4
H12 -2.009 -1.516 2.263 253.1 295.3 -165.1
H13 -1.422 -1.376 -0.230 182.2 177.8 118.7
H14 0.021 -3.153 0.909 177.7 218.8 -67.3
H15 0.978 -2.053 -0.379 111.9 -43.0 -23.3
H16 1.746 2.189 -0.988 -47.8 -104.0 -112.9
H17 1.114 1.679 -2.838 52.3 9.7 277.6
H18 -0.533 3.116 -0.307 17.2 11.2 -162.2

Fc1ccc(-c2ccc(C3CCC3)[nH]2)cc1:

Energy above the relaxed shape: 818.7 kJ/mol

atom x y z Fx Fy Fz
F1 5.055 -0.171 -3.310 260.7 -55.1 -94.4
C2 3.913 -0.050 -2.745 -159.1 304.4 -102.9
C3 3.200 1.090 -2.969 -221.0 538.5 -314.8
C4 1.808 1.420 -2.473 1002.1 -1471.8 214.2
C5 1.353 0.332 -1.654 -195.7 58.0 115.2
C6 -0.007 0.671 -0.930 532.2 -18.3 -631.5
C7 -1.050 1.315 -1.505 46.4 24.3 134.5
C8 -2.092 1.235 -0.651 -70.1 -340.4 470.6
C9 -1.638 0.266 0.444 -75.5 327.4 -383.0
C10 -2.277 -0.062 1.686 766.1 -113.5 85.5
C11 -2.152 -1.427 2.131 -275.7 -691.4 28.4
C12 -2.050 -1.197 3.623 -937.7 910.4 -598.6
C13 -1.541 0.306 3.036 -331.7 89.4 232.8
N14 -0.347 -0.038 0.053 1.0 -289.6 703.8
C15 2.069 -0.960 -1.389 298.6 998.9 -773.4
C16 3.371 -0.964 -1.994 -206.8 -689.4 531.8
H17 3.691 1.908 -3.833 -125.3 -234.7 270.7
H18 1.393 2.190 -2.608 -558.2 1036.3 -184.6
H19 -0.988 1.636 -2.447 -2.3 165.4 -313.9
H20 -3.089 1.617 -0.571 -20.2 25.0 -56.4
H21 -3.136 0.308 1.774 -702.7 252.2 23.5
H22 -1.246 -2.038 1.941 -26.5 80.3 -97.9
H23 -3.112 -2.177 1.807 249.0 166.7 60.9
H24 -1.469 -1.576 4.215 569.4 -451.5 608.3
H25 -3.205 -0.866 4.029 319.2 -141.6 -52.7
H26 -0.530 0.213 2.914 260.2 29.7 -20.2
H27 -1.885 1.299 3.630 97.7 -221.8 -138.6
H28 0.440 -0.432 0.699 -234.2 74.1 -140.2
H29 1.739 -1.481 -0.693 -247.8 -515.1 550.6
H30 3.903 -1.908 -1.598 -12.0 153.2 -127.7